Reaction thermochemistry (computed, isolated molecules, 298.15 K, ±0.7 kcal/mol)

reaction	type	reaction enthalpy (kcal/mol)
C#Cc1c[nH]c(C)n1 + O[N+](=O)[O-] = C#Cc1nc(C)[nH]c1[N+](=O)[O-] + O	nitration of the aromatic ring with nitric acid	-26.9